# Reaction energies (calculated, gas phase, 298.15 K, ±3 kJ/mol)

reaction: type | reaction enthalpy (kJ/mol)
CSC(C)(C)CS(C)(=O)=O + C -> CCS(C)(=O)=O + CSC(C)C: exchange of groups with methane | 11.1
CSC(C)(C)CS(C)(=O)=O + ClCl -> CC(C)(CS(C)(=O)=O)SCCl + Cl: chlorination of a saturated carbon | -113.1
CSC(C)(C)C[N+](=O)[O-] + C -> CC[N+](=O)[O-] + CSC(C)C: exchange of groups with methane | 16.7
CSC(C)(C)C[N+](=O)[O-] + OO -> CS(=O)C(C)(C)C[N+](=O)[O-] + O: oxidation of the sulfur atom with hydrogen peroxide | -215.1
CSCC(C)(C)Br -> CSC=C(C)C + Br: loss of hydrogen bromide | 67.9
CSCC(C)(C)Br + Cl -> CSCC(C)(C)Cl + Br: exchange of bromine for chlorine | 7.1
CSCC(C)(C)C(C)(C)C + C -> CC(C)C(C)(C)C + CCSC: exchange of groups with methane | 6.6
CSCC(C)(C)C(C)(C)C + ClCl -> CC(C)(C)C(C)(C)CSCCl + Cl: chlorination of a saturated carbon | -117.5
CSCC(C)(C)C(F)(F)F + OO -> CS(=O)CC(C)(C)C(F)(F)F + O: oxidation of the sulfur atom with hydrogen peroxide | -217.4
CSCC(C)(C)C(F)(F)F + ClCl -> CSCC(C)(CCl)C(F)(F)F + Cl: chlorination of a saturated carbon | -106.8
CSCC(C)(C)CO -> CSCC(C)(C)C=O + [H][H]: loss of hydrogen from the alcohol | 78.0
CSCC(C)(C)CO + OO -> CS(=O)CC(C)(C)CO + O: oxidation of the sulfur atom with hydrogen peroxide | -233.5
CSCC(C)(C)Cl -> C=C(C)CSC + Cl: loss of hydrogen chloride | 67.3
CSCC(C)(C)Cl + ClCl -> CC(C)(Cl)CSCCl + Cl: chlorination of a saturated carbon | -114.6
CSCC(C)(C)F + OO -> CS(=O)CC(C)(C)F + O: oxidation of the sulfur atom with hydrogen peroxide | -216.1
CSCC(C)(C)F + ClCl -> CC(C)(F)CSCCl + Cl: chlorination of a saturated carbon | -117.1